## Conformers, calculated (isolated molecules, atoms numbered as in the SMILES, hydrogens last, ±0.1 kcal/mol)

### COc1ncc(S(C)(=O)=O)[nH]1

conformer: shape | ΔE (kcal/mol)
1: C1-O2-C3-N4 -1°; C5-C6-S7-C8 -87° | 0.00
2: C1-O2-C3-N4 178°; C5-C6-S7-C8 84° | 5.08

### C(=C/C1CCC1)/OCc1ccco1

1: C1-C2-C3-C4 125°; C2-C1-O7-C8 179°; C1-O7-C8-C9 -67°; O7-C8-C9-C10 112° | 0.00
2: C1-C2-C3-C4 -129°; C2-C1-O7-C8 -160°; C1-O7-C8-C9 76°; O7-C8-C9-C10 4° | 0.27
3: C1-C2-C3-C4 177°; C2-C1-O7-C8 158°; C1-O7-C8-C9 -73°; O7-C8-C9-C10 -94° | 1.09
4: C1-C2-C3-C4 -131°; C2-C1-O7-C8 167°; C1-O7-C8-C9 175°; O7-C8-C9-C10 -1° | 1.10
5: C1-C2-C3-C4 52°; C2-C1-O7-C8 -168°; C1-O7-C8-C9 -66°; O7-C8-C9-C10 111° | 1.21

### C(=C\C1CCC1)/OCc1ccco1

1: C1-C2-C3-C4 129°; C2-C1-O7-C8 0°; C1-O7-C8-C9 -180°; O7-C8-C9-C10 -1° | 0.00
2: C1-C2-C3-C4 128°; C2-C1-O7-C8 -1°; C1-O7-C8-C9 71°; O7-C8-C9-C10 48° | 0.00
3: C1-C2-C3-C4 -133°; C2-C1-O7-C8 1°; C1-O7-C8-C9 179°; O7-C8-C9-C10 103° | 0.80
4: C1-C2-C3-C4 131°; C2-C1-O7-C8 0°; C1-O7-C8-C9 180°; O7-C8-C9-C10 -1° | 1.28
5: C1-C2-C3-C4 -12°; C2-C1-O7-C8 0°; C1-O7-C8-C9 180°; O7-C8-C9-C10 -2° | 2.10

### S[C@H]1C=C[C@H](c2ccncc2)C=C1

1: H14-S1-C2-C3 -64°; C4-C5-C6-C7 118° | 0.00
2: H14-S1-C2-C3 72°; C4-C5-C6-C7 116° | 1.51

### COC(=O)CCNS(=O)(=O)c1nc(C(N)=O)no1

1: C1-O2-C3-O4 -2°; O2-C3-C5-C6 166°; C3-C5-C6-N7 58°; C5-C6-N7-S8 111°; C6-N7-S8-O9 30°; hydrogen bond N7-H···O4 2.13 Å | 0.00
2: C1-O2-C3-O4 1°; O2-C3-C5-C6 -168°; C3-C5-C6-N7 52°; C5-C6-N7-S8 94°; C6-N7-S8-O9 164°; hydrogen bond N7-H···O4 2.28 Å | 0.12
3: C1-O2-C3-O4 1°; O2-C3-C5-C6 -170°; C3-C5-C6-N7 -61°; C5-C6-N7-S8 -146°; C6-N7-S8-O9 42°; hydrogen bond N7-H···O4 2.18 Å | 0.67
4: C1-O2-C3-O4 1°; O2-C3-C5-C6 -172°; C3-C5-C6-N7 -61°; C5-C6-N7-S8 -143°; C6-N7-S8-O9 177°; hydrogen bond N7-H···O4 2.20 Å | 0.68
5: C1-O2-C3-O4 0°; O2-C3-C5-C6 -173°; C3-C5-C6-N7 -63°; C5-C6-N7-S8 -155°; C6-N7-S8-O9 44°; hydrogen bond N7-H···O4 2.20 Å | 1.50

### CN(/C=C/CN)C[N+](=O)[O-]

1: C1-N2-C3-C4 -5°; C3-C4-C5-N6 -13°; C4-C5-N6-H18 -69°; C1-N2-C7-N8 -74°; N2-C7-N8-O9 -179° | 0.00
2: C1-N2-C3-C4 6°; C3-C4-C5-N6 123°; C4-C5-N6-H18 -64°; C1-N2-C7-N8 73°; N2-C7-N8-O9 -80° | 0.63
3: C1-N2-C3-C4 -153°; C3-C4-C5-N6 -12°; C4-C5-N6-H18 -70°; C1-N2-C7-N8 81°; N2-C7-N8-O9 157° | 0.70
4: C1-N2-C3-C4 5°; C3-C4-C5-N6 -118°; C4-C5-N6-H18 -176°; C1-N2-C7-N8 73°; N2-C7-N8-O9 96° | 0.88
5: C1-N2-C3-C4 -6°; C3-C4-C5-N6 -4°; C4-C5-N6-H18 61°; C1-N2-C7-N8 -73°; N2-C7-N8-O9 80° | 1.50